Computed bond dissociation enthalpies (isolated molecules, 298.15 K, ±2 kJ/mol):

CCCc1cccc(C#N)c1

bond	radicals formed	bond dissociation enthalpy (kJ/mol)
C-C	CCCc1c[c]ccc1 + [C]#N	560
C-H	CCCc1cc[c]c(C#N)c1 + hydrogen atom, [H]	480
C-H	CCCc1[c]c(C#N)ccc1 + hydrogen atom, [H]	478
C-H	CCCc1c[c]cc(C#N)c1 + hydrogen atom, [H]	474
C-H	CCCc1[c]ccc(C#N)c1 + hydrogen atom, [H]	472
C-C	[CH2]CC + N#Cc1c[c]ccc1	435
C-H	[CH2]CCc1cccc(C#N)c1 + hydrogen atom, [H]	425
C-H	C[CH]Cc1cccc(C#N)c1 + hydrogen atom, [H]	415
C-C	methyl radical, [CH3] + [CH2]Cc1cccc(C#N)c1	377
C-H	CC[CH]c1cccc(C#N)c1 + hydrogen atom, [H]	370
C-C	ethyl radical, [CH2]C + [CH2]c1cccc(C#N)c1	324

COCC(=O)Nc1cccc(C=O)c1

bond	radicals formed	bond dissociation enthalpy (kJ/mol)
C-N	COCC([NH])=O + O=Cc1c[c]ccc1	480
C-H	COCC(=O)Nc1[c]c(C=O)ccc1 + hydrogen atom, [H]	478
C-H	COCC(=O)Nc1cc[c]c(C=O)c1 + hydrogen atom, [H]	477
C-H	COCC(=O)Nc1[c]ccc(C=O)c1 + hydrogen atom, [H]	475
C-H	COCC(=O)Nc1c[c]cc(C=O)c1 + hydrogen atom, [H]	473
N-H	COCC(=O)[N]c1cccc(C=O)c1 + hydrogen atom, [H]	433
C-C	COCC(=O)Nc1c[c]ccc1 + formyl radical, [CH]=O	416
C-H	[CH2]OCC(=O)Nc1cccc(C=O)c1 + hydrogen atom, [H]	408
C-H	COCC(=O)Nc1cccc([C]=O)c1 + hydrogen atom, [H]	382
C-H	CO[CH]C(=O)Nc1cccc(C=O)c1 + hydrogen atom, [H]	371
C-N	COC[C]=O + [NH]c1cccc(C=O)c1	366
C-C	[CH2]OC + O=[C]Nc1cccc(C=O)c1	360
C-O	methyl radical, [CH3] + [O]CC(=O)Nc1cccc(C=O)c1	352
C-O	methoxy radical, C[O] + [CH2]C(=O)Nc1cccc(C=O)c1	349